Computed enthalpies of homolysis of O=NCCC1CCC1 (gas phase, 298.15 K, machine-learned potential, ±1.9 kJ/mol):

{"bond": "C-H", "radicals_formed": "O=NCCC1[CH]CC1 + hydrogen atom, [H]", "enthalpy_of_homolysis_kj_per_mol": 421}
{"bond": "C-H", "radicals_formed": "O=NCCC1C[CH]C1 + hydrogen atom, [H]", "enthalpy_of_homolysis_kj_per_mol": 419}
{"bond": "C-H", "radicals_formed": "O=NCC[C]1CCC1 + hydrogen atom, [H]", "enthalpy_of_homolysis_kj_per_mol": 412}
{"bond": "C-H", "radicals_formed": "O=NC[CH]C1CCC1 + hydrogen atom, [H]", "enthalpy_of_homolysis_kj_per_mol": 405}
{"bond": "C-C", "radicals_formed": "[CH2]CN=O + [CH]1CCC1", "enthalpy_of_homolysis_kj_per_mol": 374}
{"bond": "C-H", "radicals_formed": "O=N[CH]CC1CCC1 + hydrogen atom, [H]", "enthalpy_of_homolysis_kj_per_mol": 290}
{"bond": "C-C", "radicals_formed": "[CH2]N=O + [CH2]C1CCC1", "enthalpy_of_homolysis_kj_per_mol": 249}
{"bond": "C-N", "radicals_formed": "[N]=O + [CH2]CC1CCC1", "enthalpy_of_homolysis_kj_per_mol": 169}